# Conformers (computed, gas phase, atoms numbered as in the SMILES, hydrogens last, ±0.004 eV)

## CS(=O)(=O)[C@]1(NO)CCCOC1

conformer: shape, energy above the lowest (eV)
1: C1-S2-C5-N6 -61°; S2-C5-N6-O7 -86°; C5-N6-O7-H17 83°; S2 on C5 equatorial; N6 on C5 axial; hydrogen bond O7-H···O4 2.20 Å, 0.000
2: C1-S2-C5-N6 -71°; S2-C5-N6-O7 70°; C5-N6-O7-H17 119°; S2 on C5 equatorial; N6 on C5 axial, 0.030
3: C1-S2-C5-N6 49°; S2-C5-N6-O7 -96°; C5-N6-O7-H17 136°; S2 on C5 equatorial; N6 on C5 axial; hydrogen bond N6-H···O11 2.30 Å, 0.131
4: C1-S2-C5-N6 72°; S2-C5-N6-O7 -71°; C5-N6-O7-H17 -125°; S2 on C5 axial; N6 on C5 equatorial, 0.200
5: C1-S2-C5-N6 -72°; S2-C5-N6-O7 -171°; C5-N6-O7-H17 -127°; S2 on C5 axial; N6 on C5 equatorial, 0.201

## CS(=O)(=O)[C@]1(NO)CNC[C@H]1Br

1: C1-S2-C5-N6 -63°; S2-C5-N6-O7 -172°; C5-N6-O7-H17 -111°, 0.000
2: C1-S2-C5-N6 -73°; S2-C5-N6-O7 50°; C5-N6-O7-H17 107°, 0.005
3: C1-S2-C5-N6 -63°; S2-C5-N6-O7 -86°; C5-N6-O7-H17 85°; hydrogen bond O7-H···O4 2.17 Å, 0.019
4: C1-S2-C5-N6 -57°; S2-C5-N6-O7 -85°; C5-N6-O7-H17 80°; hydrogen bond O7-H···O4 2.12 Å, 0.096
5: C1-S2-C5-N6 -57°; S2-C5-N6-O7 -172°; C5-N6-O7-H17 125°, 0.179

## CS(=O)(=O)[C@]1(NO)CNC[C@@H]1Br

1: C1-S2-C5-N6 -61°; S2-C5-N6-O7 71°; C5-N6-O7-H17 129°, 0.000
2: C1-S2-C5-N6 -53°; S2-C5-N6-O7 -164°; C5-N6-O7-H17 -130°, 0.075
3: C1-S2-C5-N6 -64°; S2-C5-N6-O7 -171°; C5-N6-O7-H17 -131°, 0.078
4: C1-S2-C5-N6 58°; S2-C5-N6-O7 -73°; C5-N6-O7-H17 -125°, 0.124
5: C1-S2-C5-N6 89°; S2-C5-N6-O7 -68°; C5-N6-O7-H17 -129°; hydrogen bond N6-H···O4 2.27 Å, 0.172

## CS(=O)(=O)C1(Nc2ccccc2)COC1

1: C1-S2-C5-N6 68°; S2-C5-N6-C7 174°; C5-N6-C7-C8 -170°; hydrogen bond N6-H···O4 2.25 Å, 0.000
2: C1-S2-C5-N6 63°; S2-C5-N6-C7 -78°; C5-N6-C7-C8 159°, 0.008
3: C1-S2-C5-N6 -172°; S2-C5-N6-C7 -84°; C5-N6-C7-C8 -177°, 0.043
4: C1-S2-C5-N6 -19°; S2-C5-N6-C7 -86°; C5-N6-C7-C8 -159°, 0.057